Heats of reaction, computed (isolated molecules, 298.15 K, machine-learned potential, ±0.6 kcal/mol):

| reaction | type | heat of reaction (kcal/mol) | Gibbs energy of reaction (kcal/mol) | log10 K |
| --- | --- | --- | --- | --- |
| CN(C)C(=O)C(Cl)B(O)O + Cl ⇌ CN(C)C(=O)CB(O)O + ClCl | reverse of the chlorination of a saturated carbon | 20.2 | 19.2 | -14.1 |
| CN(CCl)C(=O)CB(O)O + Cl ⇌ CN(C)C(=O)CB(O)O + ClCl | reverse of the chlorination of a saturated carbon | 30.5 | 29.5 | -21.6 |